# Proton affinities (calculated, isolated molecules, 298.15 K, machine-learned potential, ±0.4 kcal/mol)

## CP(C)CPC1CCC1

| ion formed | atom | proton affinity (kcal/mol) |
| --- | --- | --- |
| C[PH+](C)CPC1CCC1 | P | 232.2 |
| CP(C)C[PH2+]C1CCC1 | P | 225.7 |

## CP(C)CPc1ccc([N+](=O)[O-])cc1

| ion formed | atom | proton affinity (kcal/mol) |
| --- | --- | --- |
| C[PH+](C)CPc1ccc([N+](=O)[O-])cc1 | P | 226.2 |
| CP(C)C[PH2+]c1ccc([N+](=O)[O-])cc1 | P | 214.8 |

## CP(C)PCB(O)O

| ion formed | atom | proton affinity (kcal/mol) |
| --- | --- | --- |
| C[PH+](C)PCB(O)O | P | 230.4 |
| CP(C)[PH2+]CB(O)O | P | 222.7 |
| CP(C)PCB(O)[OH2+] | O | 189.7 |

## CP(C)PCCC#N

| ion formed | atom | proton affinity (kcal/mol) |
| --- | --- | --- |
| C[PH+](C)PCCC#N | P | 225.3 |
| CP(C)[PH2+]CCC#N | P | 212.6 |
| CP(C)PCCC#[NH+] | N | 194.3 |

## CP(C)PCS(C)(=O)=O

| ion formed | atom | proton affinity (kcal/mol) |
| --- | --- | --- |
| C[PH+](C)PCS(C)(=O)=O | P | 228.2 |
| CP(C)[PH2+]CS(C)(=O)=O | P | 212.9 |

## CPB(O)O

| ion formed | atom | proton affinity (kcal/mol) |
| --- | --- | --- |
| C[PH2+]B(O)O | P | 215.8 |
| CPB(O)[OH2+] | O | 179.9 |

## CPBr

| ion formed | atom | proton affinity (kcal/mol) |
| --- | --- | --- |
| C[PH2+]Br | P | 199.4 |

## CPC

| ion formed | atom | proton affinity (kcal/mol) |
| --- | --- | --- |
| C[PH2+]C | P | 217.8 |

## CPC(=O)O

| ion formed | atom | proton affinity (kcal/mol) |
| --- | --- | --- |
| C[PH2+]C(=O)O | P | 199.1 |
| CPC(O)=[OH+] | O | 191.2 |

## CPC(C)C

| ion formed | atom | proton affinity (kcal/mol) |
| --- | --- | --- |
| C[PH2+]C(C)C | P | 221.5 |

## CPC(N)=O

| ion formed | atom | proton affinity (kcal/mol) |
| --- | --- | --- |
| CPC(N)=[OH+] | O | 207.6 |
| C[PH2+]C(N)=O | P | 205.2 |

## CPC1CC1

| ion formed | atom | proton affinity (kcal/mol) |
| --- | --- | --- |
| C[PH2+]C1CC1 | P | 220.0 |